## Calculated bonds broken and formed (gas phase, 298.15 K, bond dissociation enthalpies in kJ/mol, machine-learned potential, ±2 kJ/mol)

NCC(N)C(=O)OCC=O + methane, C -> CC(=O)COC(=O)C(N)CN + hydrogen, [H][H]: ΔH 19.6 kJ/mol
  broken: C-H in NCC(N)C(=O)OCC=O 375.9, C-H in methane, C 438.0
  formed: C-C in CC(=O)COC(=O)C(N)CN 358.9, H-H in hydrogen, [H][H] 435.4

NCC(N)C(=O)OCO + chlorine, ClCl -> NC(Cl)C(N)C(=O)OCO + hydrogen chloride, Cl: ΔH -153.8 kJ/mol
  broken: C-H in NCC(N)C(=O)OCO 380.9, Cl-Cl in chlorine, ClCl 242.0
  formed: C-Cl in NC(Cl)C(N)C(=O)OCO 345.6, H-Cl in hydrogen chloride, Cl 431.1

NCC(N)C(=O)OCc1ccccc1 + chlorine, ClCl -> NCC(N)C(=O)OCc1ccc(Cl)cc1 + hydrogen chloride, Cl: ΔH -123.0 kJ/mol
  broken: C-H in NCC(N)C(=O)OCc1ccccc1 471.8, Cl-Cl in chlorine, ClCl 242.0
  formed: C-Cl in NCC(N)C(=O)OCc1ccc(Cl)cc1 405.7, H-Cl in hydrogen chloride, Cl 431.1

NCCOC(=O)C(N)C(F)(F)F + hydrogen fluoride, F -> NCF + COC(=O)C(N)C(F)(F)F: ΔH 27.6 kJ/mol
  broken: C-C in NCCOC(=O)C(N)C(F)(F)F 351.6, F-H in hydrogen fluoride, F 570.3
  formed: C-F in NCF 475.2, C-H in COC(=O)C(N)C(F)(F)F 419.1

NCCOC(=O)C(N)CO + hydrogen, [H][H] -> NCCOC(=O)CN + methanol, CO: ΔH -12.1 kJ/mol
  broken: C-C in NCCOC(=O)C(N)CO 293.2, H-H in hydrogen, [H][H] 435.4
  formed: C-H in NCCOC(=O)CN 339.1, C-H in methanol, CO 401.6